# Calculated conformers (isolated molecules, atoms numbered as in the SMILES, hydrogens last, ±0.1 kcal/mol)

## CC(=O)C[C@](O)(C#N)c1ccc(C(F)(F)F)cc1

| conformer | shape | ΔE (kcal/mol) |
| --- | --- | --- |
| 1 | C1-C2-C4-C5 156°; C2-C4-C5-O6 59°; C4-C5-O6-H24 -51°; C4-C5-C9-C10 -101°; C11-C12-C13-F14 73°; hydrogen bond O6-H···O3 1.90 Å | 0.00 |
| 2 | C1-C2-C4-C5 160°; C2-C4-C5-O6 57°; C4-C5-O6-H24 -52°; C4-C5-C9-C10 -93°; C11-C12-C13-F14 57°; hydrogen bond O6-H···O3 1.91 Å | 0.01 |
| 3 | C1-C2-C4-C5 -140°; C2-C4-C5-O6 -63°; C4-C5-O6-H24 43°; C4-C5-C9-C10 -114°; C11-C12-C13-F14 -34°; hydrogen bond O6-H···O3 1.89 Å | 1.66 |
| 4 | C1-C2-C4-C5 -151°; C2-C4-C5-O6 -61°; C4-C5-O6-H24 47°; C4-C5-C9-C10 65°; C11-C12-C13-F14 -47°; hydrogen bond O6-H···O3 1.89 Å | 1.70 |
| 5 | C1-C2-C4-C5 174°; C2-C4-C5-O6 177°; C4-C5-O6-H24 180°; C4-C5-C9-C10 -73°; C11-C12-C13-F14 -35° | 3.42 |

## C1CC[C@H]2COCOCC[C@H]2C1

| conformer | shape | ΔE (kcal/mol) |
| --- | --- | --- |
| 1 | differs in other angles | 0.00 |
| 2 | differs in other angles | 1.46 |
| 3 | C5 on C4 axial; C10 on C11 equatorial | 2.07 |
| 4 | differs in other angles | 2.70 |
| 5 | differs in other angles | 3.94 |

## C1CC[C@H]2COCOCC[C@@H]2C1

| conformer | shape | ΔE (kcal/mol) |
| --- | --- | --- |
| 1 | C5 on C4 equatorial; C10 on C11 equatorial | 0.00 |
| 2 | C5 on C4 equatorial; C10 on C11 equatorial | 1.63 |
| 3 | C5 on C4 equatorial; C10 on C11 equatorial | 3.22 |
| 4 | differs in other angles | 4.74 |
| 5 | differs in other angles | 7.60 |